Distorted molecules, calculated positions (Å) and forces (eV/Å, ±0.009). Atoms in the order of the SMILES, hydrogens last

## O=NCCOc1ccccc1

Energy above the relaxed shape: 0.391 eV

20
positions, forces
O -2.285 -3.256 -2.016 -1.138 4.078 3.709
N -2.598 -2.260 -1.201 1.213 -3.795 -3.076
C -1.993 -2.389 0.150 -0.015 -0.373 -0.600
C -1.377 -1.069 0.534 0.010 0.088 -0.116
O -0.248 -0.896 -0.299 -0.007 -0.017 0.019
C 0.487 0.241 -0.130 0.000 -0.005 0.000
C 0.164 1.254 0.766 0.024 0.024 0.003
C 0.994 2.373 0.855 -0.014 0.017 0.028
C 2.129 2.483 0.067 0.010 0.002 -0.008
C 2.440 1.460 -0.828 -0.031 0.018 0.033
C 1.626 0.344 -0.929 0.007 -0.015 -0.020
H -1.272 -3.206 0.158 -0.027 0.040 0.048
H -2.828 -2.607 0.819 -0.026 -0.005 -0.011
H -1.080 -1.079 1.585 -0.014 -0.033 0.011
H -2.097 -0.262 0.377 0.006 0.006 0.004
H -0.714 1.194 1.389 -0.009 -0.005 0.006
H 0.740 3.159 1.551 0.008 -0.016 -0.014
H 2.766 3.352 0.145 -0.009 -0.004 -0.001
H 3.320 1.533 -1.449 0.019 -0.003 -0.017
H 1.851 -0.458 -1.617 -0.006 -0.001 0.003

## CC(=O)[C@@H]1C[C@H]1/C=C/C(C)(C)C

Energy above the relaxed shape: 6.221 eV

30
positions, forces
C -1.122 -2.215 -4.080 -3.334 4.946 9.999
C 0.185 -1.682 -3.431 -13.717 4.489 3.897
O 1.213 -1.768 -3.785 12.667 -2.776 -4.913
C -0.110 -0.605 -2.365 3.353 -2.043 -1.272
C 1.009 0.437 -2.087 4.243 -8.811 -6.517
C 0.867 -0.747 -1.306 2.957 0.045 5.420
C 0.620 -0.549 0.252 -0.346 1.642 -4.791
C 0.422 0.624 0.816 1.121 2.375 1.609
C 0.011 0.917 2.218 -4.357 -2.040 0.851
C 1.063 1.455 3.094 0.362 -2.201 0.666
C -1.269 1.897 2.232 5.055 0.564 -5.730
C -0.547 -0.410 2.862 -0.260 6.469 4.581
H -0.866 -2.759 -4.776 1.658 -5.606 -7.234
H -1.827 -1.351 -4.255 1.153 -0.828 -0.439
H -1.736 -2.742 -3.178 1.536 0.600 -2.240
H -1.048 -0.436 -2.090 -3.763 0.963 0.987
H 0.643 1.222 -1.847 -3.941 9.741 3.201
H 1.788 0.390 -2.918 -1.088 0.416 1.370
H 1.744 -1.388 -1.436 -0.745 -0.415 -0.302
H 0.137 -1.349 0.609 -1.133 -3.059 1.962
H 0.762 1.611 0.514 0.277 -0.308 -1.551
H 1.906 0.752 3.077 -0.201 -0.002 0.613
H 1.471 2.333 2.806 1.100 3.037 -1.370
H 0.654 1.645 4.070 0.056 -0.355 0.633
H -0.761 2.909 1.865 -1.907 -1.759 0.229
H -1.600 2.050 3.124 -1.500 0.910 5.827
H -2.121 1.495 1.706 0.123 0.210 -0.961
H -1.214 -0.777 2.243 -3.893 -1.682 -2.611
H 0.196 -1.071 2.887 3.074 -2.779 1.089
H -1.042 -0.032 3.968 1.453 -1.743 -3.006

## O=C(CC(F)(F)F)OP(=O)(O)O

Energy above the relaxed shape: 1.061 eV

16
positions, forces
O 0.160 0.825 -1.073 1.084 -1.899 2.090
C 0.278 -0.007 -0.163 -2.821 2.645 -1.848
C 0.592 -1.415 -0.246 1.527 -2.938 -1.011
C 1.090 -1.848 -1.636 1.245 0.540 0.947
F 2.138 -1.113 -2.048 -0.171 -0.158 0.245
F 0.143 -1.697 -2.519 -0.706 -0.398 -0.755
F 1.518 -3.128 -1.609 -0.571 0.480 -0.029
O -0.207 0.232 1.087 1.500 -0.921 0.040
P -0.767 1.615 1.563 -1.701 3.761 6.409
O -0.899 1.828 3.098 0.774 -1.464 -5.146
O 0.012 2.793 0.890 0.833 -1.090 -1.596
O -2.138 1.702 0.827 -3.298 -0.852 1.223
H -0.231 -2.137 -0.032 0.151 1.113 0.110
H 1.373 -1.666 0.482 -0.097 0.122 -0.123
H 0.166 2.557 -0.072 -0.164 0.514 1.184
H -2.936 1.520 1.461 2.413 0.543 -1.742

## O=C(O)[C@@H](CB(O)O)c1ccc(F)cc1

Energy above the relaxed shape: 7.152 eV

25
positions, forces
O -0.802 -2.175 2.151 4.038 3.785 0.364
C 0.022 -1.149 2.195 -8.856 -4.200 3.169
O 0.010 -0.410 3.354 4.393 1.293 -3.754
C 0.490 -0.529 0.998 4.436 -4.910 0.078
C 0.881 -1.817 0.082 9.603 7.749 1.811
B 1.765 -1.230 -1.257 1.981 5.611 9.558
O 2.729 -0.076 -0.973 0.599 -1.458 -3.787
O 1.706 -1.781 -2.331 -0.131 -3.742 -8.902
C -0.307 0.299 0.258 -5.490 7.592 -2.078
C 0.037 1.728 0.140 -0.203 -3.301 -0.968
C -0.823 2.652 -0.602 6.327 -0.382 3.881
C -1.946 2.224 -0.931 -8.306 -7.120 -3.019
F -2.814 2.893 -1.657 -0.831 2.088 -0.696
C -2.551 0.733 -0.861 12.164 6.434 5.085
C -1.705 -0.056 -0.172 3.522 4.788 -0.770
H -0.651 -0.573 3.945 -2.808 -1.630 1.969
H 1.341 -0.018 1.389 1.270 0.580 -0.692
H 0.194 -2.302 -0.294 -7.108 -4.909 -2.702
H 1.661 -2.344 0.641 -0.552 -0.542 -0.106
H 3.384 0.123 -1.840 -2.809 -0.893 3.535
H 2.213 -1.474 -3.115 -0.609 -0.335 1.139
H 1.090 1.947 0.384 -0.796 0.347 0.028
H -0.567 3.654 -0.639 0.529 1.716 -0.477
H -3.359 0.577 -1.257 -8.605 -1.811 -3.914
H -1.963 -0.956 -0.014 -1.761 -6.748 1.249

## O=CCOO

Energy above the relaxed shape: 0.330 eV

9
positions, forces
O 0.159 -0.193 1.725 0.568 -1.807 1.133
C -0.075 0.607 0.893 -1.223 3.885 -0.665
C -0.353 0.341 -0.569 2.007 1.682 0.492
O -0.420 -0.959 -0.843 1.079 -2.983 -0.899
O 0.980 -1.480 -0.648 -1.217 0.302 -0.120
H -0.179 1.740 1.191 0.290 -1.460 -0.520
H -1.289 0.699 -0.880 -1.506 0.971 -0.061
H 0.417 0.895 -1.168 -0.396 -0.368 0.355
H 0.853 -1.653 0.292 0.399 -0.222 0.284

## CC(=O)O/C=N/Cc1ccc(C#N)cc1

Energy above the relaxed shape: 2.592 eV

25
positions, forces
C -0.946 -2.118 4.749 2.507 0.681 1.651
C -1.534 -1.292 3.680 7.101 -6.723 0.462
O -2.398 -0.614 3.685 -9.566 7.633 1.071
O -0.865 -1.569 2.580 2.186 -0.400 -4.206
C -1.235 -0.953 1.375 1.169 -0.885 -0.054
N -0.588 -1.211 0.296 -1.857 0.426 1.061
C -1.196 -0.505 -0.849 3.281 1.438 -0.757
C -0.013 0.308 -1.606 -4.362 1.692 -0.088
C 1.268 -0.030 -1.515 1.538 -4.952 2.983
C 2.292 0.611 -2.094 -2.546 4.391 -2.739
C 1.948 1.768 -2.856 -1.094 0.132 0.751
C 2.963 2.581 -3.449 2.271 1.265 -2.243
N 3.776 3.179 -4.084 -2.169 -1.482 1.940
C 0.568 2.239 -2.961 4.785 -7.861 4.683
C -0.378 1.485 -2.374 0.983 -2.377 1.997
H 0.174 -1.846 4.841 -1.729 -0.398 -0.185
H -0.962 -3.174 4.571 -0.212 -0.438 -0.444
H -1.396 -1.913 5.706 -0.269 0.108 0.201
H -2.063 -0.272 1.469 -0.300 0.133 0.062
H -1.529 -1.168 -1.614 -0.499 -0.921 -0.155
H -1.980 0.201 -0.599 -0.170 0.073 0.183
H 1.534 -0.972 -0.888 -0.610 1.725 -1.051
H 3.268 0.414 -2.029 3.439 -1.227 0.499
H 0.407 2.944 -3.526 -1.838 7.465 -5.374
H -1.356 1.807 -2.325 -2.040 0.504 -0.245

## [N-]=[N+]=N/C=C/N

Energy above the relaxed shape: 1.627 eV

10
positions, forces
N 0.438 -0.872 3.599 0.525 1.202 -1.124
N 0.553 -0.309 2.598 -1.100 -0.502 -2.692
N 0.615 0.267 1.445 0.597 -0.583 3.349
C 0.006 -0.282 0.279 3.640 6.578 -1.157
C 0.219 0.562 -0.854 -3.851 -8.252 2.087
N -0.249 -0.017 -2.081 1.016 5.556 -1.899
H -0.587 -1.066 0.418 -2.392 -3.269 -0.131
H 0.798 1.357 -0.843 2.595 3.519 0.075
H -1.065 -0.526 -1.858 -1.178 -0.373 -0.390
H -0.464 0.938 -2.730 0.148 -3.877 1.881

## F[C@@H]1C=CCC[C@H]1c1ccc(Cl)cc1

Energy above the relaxed shape: 9.497 eV

26
positions, forces
F 2.422 0.691 0.883 -1.591 0.953 -1.620
C 1.185 1.371 0.128 1.463 -10.601 1.569
C 1.038 2.492 0.774 10.311 6.110 0.032
C 0.015 2.974 1.220 -4.574 8.397 3.042
C -1.142 2.275 1.060 -9.270 4.913 4.210
C -1.137 1.120 0.333 -4.490 -1.078 -7.588
C 0.019 0.379 0.513 2.822 -4.729 3.308
C 0.111 -1.112 -0.086 -2.985 15.024 -7.118
C 0.288 -2.211 0.374 1.906 3.625 17.597
C 0.415 -3.308 -0.034 0.181 -14.006 -9.753
C 0.187 -3.416 -1.466 0.418 -2.994 1.953
Cl 0.231 -5.004 -2.319 0.105 1.178 0.835
C -0.122 -2.322 -2.153 0.652 1.176 -1.583
C -0.129 -1.112 -1.423 -0.244 2.396 -4.946
H 1.437 1.264 -0.877 0.540 0.212 -1.596
H 2.014 3.132 0.871 -1.647 -1.220 -0.319
H -0.026 4.097 1.571 0.123 -2.582 -0.193
H -2.272 2.978 0.661 3.526 -1.405 0.747
H -1.603 2.189 2.112 0.640 -0.588 -0.973
H -2.126 0.644 0.471 0.733 -0.427 -0.385
H -1.046 1.475 -0.774 -1.024 -0.408 1.000
H -0.292 0.246 1.633 2.793 -0.369 -0.639
H 0.462 -2.056 1.529 -0.263 -0.870 -1.414
H 0.500 -4.219 0.443 0.538 -1.355 1.416
H -0.080 -2.483 -3.240 -0.655 0.919 0.421
H -0.215 -0.123 -2.117 -0.009 -2.273 2.000